Distorted molecules: computed positions (nm), displacements from the relaxed shape (nm), forces (kJ/mol/nm, ±9) and work on the way back, half of force times distance (kJ/mol); atoms in the order of the SMILES, hydrogens last

## CC(C)C(=O)/C=C/[C@H](O)[N+](=O)[O-]

C1: at (0.0185, 0.1732, -0.1836); moved by (-0.0048, 0.0020, 0.0000); force (3300, -2182, 261); work (10.1)
C2: at (-0.0312, 0.2008, -0.0491); moved by (0.0010, -0.0013, -0.0048); force (-1106, 513, 2868); work (7.8)
C3: at (-0.1422, 0.3067, -0.0532); moved by (-0.0016, -0.0016, -0.0035); force (1041, 1201, 1182); work (3.9)
C4: at (-0.0847, 0.0720, 0.0206); moved by (-0.0017, -0.0015, 0.0034); force (759, 940, -1803); work (4.4)
O5: at (-0.2034, 0.0504, 0.0301); moved by (-0.0024, 0.0002, -0.0027); force (222, -322, 485); work (1.0)
C6: at (0.0247, -0.0248, 0.0526); moved by (0.0032, 0.0014, -0.0035); force (-2570, -2012, 1420); work (8.0)
C7: at (-0.0134, -0.1463, 0.1027); moved by (-0.0005, -0.0006, -0.0007); force (2250, 1728, -560); work (0.9)
C8: at (0.0872, -0.2468, 0.1466); moved by (-0.0010, 0.0010, 0.0006); force (454, -94, -142); work (0.3)
O9: at (0.2190, -0.2145, 0.1251); moved by (-0.0005, 0.0000, 0.0016); force (120, -31, -514); work (0.4)
N10: at (0.0521, -0.3752, 0.0705); moved by (-0.0025, 0.0006, 0.0017); force (3709, 1900, -1447); work (5.3)
O11: at (-0.0385, -0.4361, 0.1085); moved by (0.0037, 0.0026, 0.0022); force (-3512, -2284, 1327); work (8.0)
O12: at (0.1244, -0.4020, -0.0257); moved by (-0.0008, -0.0003, 0.0016); force (-163, 144, 118); work (-0.1)
H13: at (0.1043, 0.0942, -0.1819); moved by (0.0036, -0.0003, -0.0008); force (-1407, 1131, -82); work (2.7)
H14: at (0.0628, 0.2593, -0.2246); moved by (-0.0035, -0.0018, 0.0029); force (428, 1135, -631); work (2.7)
H15: at (-0.0553, 0.1372, -0.2471); moved by (0.0015, 0.0008, 0.0019); force (-1397, -613, -1141); work (2.4)
H16: at (0.0503, 0.2358, 0.0193); moved by (-0.0003, -0.0006, 0.0008); force (-360, -100, -642); work (0.2)
H17: at (-0.1013, 0.4031, -0.0955); moved by (-0.0001, 0.0034, -0.0016); force (-437, -952, 363); work (1.9)
H18: at (-0.2227, 0.2725, -0.1139); moved by (0.0017, -0.0013, -0.0038); force (-654, -170, -380); work (-0.3)
H19: at (-0.1798, 0.3283, 0.0507); moved by (-0.0010, -0.0027, 0.0010); force (246, -212, -1068); work (0.4)
H20: at (0.1259, 0.0028, 0.0490); moved by (0.0001, 0.0016, 0.0022); force (1037, 328, -206); work (-0.1)
H21: at (-0.1129, -0.1742, 0.1155); moved by (0.0046, -0.0020, 0.0014); force (-1588, -147, 40); work (3.5)
H22: at (0.0783, -0.2754, 0.2503); moved by (0.0035, 0.0000, -0.0001); force (-345, 7, 289); work (0.6)
H23: at (0.2396, -0.2429, 0.0342); moved by (-0.0006, -0.0014, 0.0013); force (-25, 90, 260); work (-0.1)

Sum of the work: 63.7 kJ/mol. Energy above the relaxed shape: 62.9 kJ/mol

## [O-]/[O+]=C/O

O1: at (-0.0063, 0.0799, -0.1967); moved by (-0.0029, 0.0027, -0.0019); force (145, -109, 616); work (0.9)
O2: at (0.0169, 0.0763, -0.0503); moved by (0.0022, -0.0019, 0.0022); force (162, 1593, -1628); work (3.1)
C3: at (-0.0078, -0.0306, 0.0001); moved by (0.0006, 0.0003, -0.0015); force (505, 520, 3653); work (2.5)
O4: at (0.0026, -0.0419, 0.1349); moved by (-0.0014, 0.0038, 0.0036); force (-421, -1120, -1782); work (5.0)
H5: at (-0.0370, -0.1141, -0.0521); moved by (0.0023, 0.0026, 0.0044); force (-636, -1705, -1080); work (5.3)
H6: at (0.0304, 0.0410, 0.1716); moved by (-0.0020, 0.0030, 0.0009); force (245, 821, 222); work (-1.1)

Sum of the work: 15.9 kJ/mol. Energy above the relaxed shape: 15.4 kJ/mol

## CO[C@](O)(Cc1ccncc1)SC

C1: at (0.0064, 0.1606, 0.2551); moved by (0.0024, 0.0000, -0.0015); force (-2600, -1395, 1850); work (4.5)
O2: at (-0.0078, 0.1381, 0.1181); moved by (-0.0026, 0.0067, 0.0000); force (1287, -1257, -755); work (5.9)
C3: at (0.1155, 0.0944, 0.0556); moved by (0.0011, -0.0003, -0.0012); force (-516, 1209, 210); work (0.6)
O4: at (0.2223, 0.1845, 0.0884); moved by (0.0029, 0.0014, 0.0044); force (-3783, 1314, -7202); work (20.4)
C5: at (0.0869, 0.1089, -0.0976); moved by (-0.0047, 0.0067, -0.0038); force (2997, -2724, 936); work (17.9)
C6: at (-0.0122, 0.0090, -0.1445); moved by (0.0002, 0.0018, 0.0008); force (-625, -888, -489); work (1.1)
C7: at (0.0165, -0.1151, -0.2038); moved by (-0.0075, -0.0037, 0.0046); force (4663, 2351, 354); work (21.0)
C8: at (-0.0768, -0.1990, -0.2515); moved by (-0.0018, -0.0001, -0.0001); force (1842, -1623, -244); work (1.6)
N9: at (-0.2008, -0.1765, -0.2316); moved by (0.0050, -0.0003, 0.0047); force (-3254, -337, -634); work (9.6)
C10: at (-0.2375, -0.0610, -0.1776); moved by (0.0026, 0.0004, -0.0006); force (2354, -1092, -175); work (-2.9)
C11: at (-0.1468, 0.0312, -0.1323); moved by (0.0019, -0.0011, -0.0017); force (-993, 1325, 479); work (2.1)
S12: at (0.1745, -0.0774, 0.1140); moved by (0.0013, -0.0063, 0.0004); force (-122, 1539, -242); work (5.0)
C13: at (0.0192, -0.1565, 0.1511); moved by (0.0005, 0.0022, 0.0071); force (714, -1929, -4422); work (17.6)
H14: at (-0.1022, 0.1685, 0.3017); moved by (-0.0042, -0.0007, 0.0090); force (2120, -119, -1009); work (9.0)
H15: at (0.0569, 0.2501, 0.2712); moved by (0.0005, -0.0046, -0.0018); force (789, 1611, 416); work (3.9)
H16: at (0.0599, 0.0800, 0.3119); moved by (0.0045, -0.0006, 0.0013); force (-404, 393, -689); work (1.5)
H17: at (0.2543, 0.1594, 0.1636); moved by (-0.0040, 0.0005, -0.0049); force (2995, -2225, 6757); work (23.1)
H18: at (0.1885, 0.0837, -0.1426); moved by (0.0011, 0.0014, -0.0012); force (-1211, 452, 277); work (0.5)
H19: at (0.0637, 0.2087, -0.1191); moved by (0.0004, 0.0034, -0.0042); force (-527, 1325, -187); work (-2.5)
H20: at (0.1275, -0.1309, -0.2181); moved by (-0.0008, 0.0051, 0.0047); force (-1314, -323, 12); work (0.3)
H21: at (-0.0427, -0.2904, -0.3004); moved by (0.0056, 0.0013, -0.0003); force (-398, 71, 44); work (1.1)
H22: at (-0.3379, -0.0511, -0.1724); moved by (0.0084, -0.0072, -0.0065); force (-2897, 735, 433); work (16.2)
H23: at (-0.1843, 0.1216, -0.0869); moved by (-0.0014, -0.0010, -0.0047); force (41, 164, 21); work (0.2)
H24: at (0.0498, -0.2551, 0.1838); moved by (0.0021, 0.0027, 0.0053); force (-61, -299, 14); work (0.4)
H25: at (-0.0340, -0.1689, 0.0460); moved by (0.0058, -0.0005, -0.0070); force (534, 229, 2476); work (7.2)
H26: at (-0.0354, -0.1137, 0.2251); moved by (0.0045, -0.0041, 0.0041); force (-1630, 1493, 1769); work (3.1)

Sum of the work: 168.2 kJ/mol. Energy above the relaxed shape: 164.8 kJ/mol

## CC(C)NC(=O)NOc1ccccc1

C1: at (-0.1536, -0.2809, 0.0141); moved by (0.0000, 0.0000, 0.0000); force (21, -5, 22); work (0.0)
C2: at (-0.0686, -0.2350, 0.1313); moved by (0.0000, 0.0000, 0.0000); force (94, 77, -62); work (0.0)
C3: at (0.0378, -0.3374, 0.1680); moved by (0.0000, 0.0000, 0.0000); force (2500, 5018, -1606); work (0.0)
N4: at (-0.0090, -0.1065, 0.0976); moved by (0.0000, 0.0000, 0.0000); force (-13, 79, 19); work (0.0)
C5: at (0.0372, -0.0243, 0.1939); moved by (0.0000, 0.0000, 0.0000); force (-33, -68, -66); work (0.0)
O6: at (0.0270, -0.0425, 0.3135); moved by (0.0000, 0.0000, 0.0000); force (-1, 5, 53); work (0.0)
N7: at (0.0934, 0.0969, 0.1479); moved by (0.0000, 0.0000, 0.0000); force (23, 30, -2); work (0.0)
O8: at (0.1440, 0.0900, 0.0163); moved by (0.0000, 0.0000, 0.0000); force (6, 1, -5); work (0.0)
C9: at (0.0805, 0.1770, -0.0708); moved by (0.0000, 0.0000, 0.0000); force (-16, 14, 19); work (0.0)
C10: at (0.1358, 0.1817, -0.1983); moved by (0.0000, 0.0000, 0.0000); force (12, -18, 8); work (0.0)
C11: at (0.0784, 0.2639, -0.2940); moved by (0.0000, 0.0000, 0.0000); force (5, 12, -37); work (0.0)
C12: at (-0.0331, 0.3412, -0.2629); moved by (0.0000, 0.0000, 0.0000); force (0, 0, -13); work (0.0)
C13: at (-0.0868, 0.3351, -0.1350); moved by (0.0000, 0.0000, 0.0000); force (-14, -2, 27); work (0.0)
C14: at (-0.0307, 0.2529, -0.0375); moved by (0.0000, 0.0000, 0.0000); force (10, -12, 13); work (0.0)
H15: at (-0.2018, -0.3756, 0.0374); moved by (0.0000, 0.0000, 0.0000); force (-3, -7, -3); work (0.0)
H16: at (-0.0916, -0.2960, -0.0744); moved by (0.0000, 0.0000, 0.0000); force (1, 0, -5); work (0.0)
H17: at (-0.2304, -0.2076, -0.0096); moved by (0.0000, 0.0000, 0.0000); force (-13, 3, 1); work (0.0)
H18: at (-0.1319, -0.2173, 0.2181); moved by (0.0000, 0.0000, 0.0000); force (-9, 0, 19); work (0.0)
H19: at (0.1028, -0.3568, 0.0826); moved by (0.0000, 0.0000, 0.0000); force (35, 98, -11); work (0.0)
H20: at (0.0982, -0.3009, 0.2508); moved by (0.0000, 0.0000, 0.0000); force (45, 90, -36); work (0.0)
H21: at (-0.0029, -0.4201, 0.1943); moved by (0.0056, 0.0113, -0.0035); force (-2638, -5309, 1683); work (40.3)
H22: at (0.0198, -0.0883, 0.0030); moved by (0.0000, 0.0000, 0.0000); force (0, -11, -3); work (0.0)
H23: at (0.1694, 0.1247, 0.2086); moved by (0.0000, 0.0000, 0.0000); force (-8, -1, -7); work (0.0)
H24: at (0.2228, 0.1215, -0.2203); moved by (0.0000, 0.0000, 0.0000); force (-2, 3, -1); work (0.0)
H25: at (0.1214, 0.2680, -0.3932); moved by (0.0000, 0.0000, 0.0000); force (-7, -2, 18); work (0.0)
H26: at (-0.0775, 0.4053, -0.3376); moved by (0.0000, 0.0000, 0.0000); force (2, 1, -3); work (0.0)
H27: at (-0.1734, 0.3946, -0.1097); moved by (0.0000, 0.0000, 0.0000); force (7, -2, -7); work (0.0)
H28: at (-0.0717, 0.2477, 0.0621); moved by (0.0000, 0.0000, 0.0000); force (1, 5, -15); work (0.0)

Sum of the work: 40.3 kJ/mol. Energy above the relaxed shape: 35.4 kJ/mol